Bond lengths and angles of FC(F)(F)[C@@H]1CC[C@@H]2SCSC[C@H]2C1, computed (gas phase, atoms numbered as in the SMILES, hydrogens last):

{"bond": "F1-C2", "length_angstrom": 1.340}
{"bond": "C2-F3", "length_angstrom": 1.340}
{"bond": "C2-F4", "length_angstrom": 1.341}
{"bond": "C2-C5", "length_angstrom": 1.513}
{"bond": "C5-C6", "length_angstrom": 1.530}
{"bond": "C6-C7", "length_angstrom": 1.525}
{"bond": "C7-C8", "length_angstrom": 1.526}
{"bond": "C8-S9", "length_angstrom": 1.813}
{"bond": "S9-C10", "length_angstrom": 1.799}
{"bond": "C10-S11", "length_angstrom": 1.799}
{"bond": "S11-C12", "length_angstrom": 1.802}
{"bond": "C12-C13", "length_angstrom": 1.527}
{"bond": "C13-C14", "length_angstrom": 1.533}
{"bond": "C14-C5", "length_angstrom": 1.529}
{"bond": "C13-C8", "length_angstrom": 1.530}

{"angle": "F1-C2-F3", "value_degrees": 106.7}
{"angle": "F1-C2-F4", "value_degrees": 106.9}
{"angle": "F1-C2-C5", "value_degrees": 111.2}
{"angle": "F3-C2-F4", "value_degrees": 106.7}
{"angle": "F3-C2-C5", "value_degrees": 113.9}
{"angle": "F4-C2-C5", "value_degrees": 111.1}
{"angle": "C2-C5-C6", "value_degrees": 112.9}
{"angle": "C2-C5-C14", "value_degrees": 112.6}
{"angle": "C6-C5-C14", "value_degrees": 110.9}
{"angle": "C5-C6-C7", "value_degrees": 113.3}
{"angle": "C6-C7-C8", "value_degrees": 111.6}
{"angle": "C7-C8-S9", "value_degrees": 106.4}
{"angle": "C7-C8-C13", "value_degrees": 111.7}
{"angle": "S9-C8-C13", "value_degrees": 113.4}